# Enthalpies of homolysis, computed (isolated molecules, 298.15 K, some bonds left out, ±0.5 kcal/mol)

## C=C(C)CC(=O)C1CC1

{"bond": "C-C", "radicals_formed": "[CH2]C(=C)C + O=[C]C1CC1", "enthalpy_of_homolysis_kcal_per_mol": 71.4}
{"bond": "C-H", "radicals_formed": "C=C(C)[CH]C(=O)C1CC1 + [H] (hydrogen atom)", "enthalpy_of_homolysis_kcal_per_mol": 84.0}
{"bond": "C-H", "radicals_formed": "[CH2]C(=C)CC(=O)C1CC1 + [H] (hydrogen atom)", "enthalpy_of_homolysis_kcal_per_mol": 88.9}
{"bond": "C-C", "radicals_formed": "C=[C]C + [CH2]C(=O)C1CC1", "enthalpy_of_homolysis_kcal_per_mol": 92.8}
{"bond": "C-C", "radicals_formed": "C=C(C)C[C]=O + [CH]1CC1", "enthalpy_of_homolysis_kcal_per_mol": 95.7}
{"bond": "C-C", "radicals_formed": "C=[C]CC(=O)C1CC1 + [CH3] (methyl radical)", "enthalpy_of_homolysis_kcal_per_mol": 99.9}
{"bond": "C-H", "radicals_formed": "C=C(C)CC(=O)[C]1CC1 + [H] (hydrogen atom)", "enthalpy_of_homolysis_kcal_per_mol": 105.5}
{"bond": "C-H", "radicals_formed": "C=C(C)CC(=O)C1[CH]C1 + [H] (hydrogen atom)", "enthalpy_of_homolysis_kcal_per_mol": 109.4}
{"bond": "C-H", "radicals_formed": "[CH]=C(C)CC(=O)C1CC1 + [H] (hydrogen atom)", "enthalpy_of_homolysis_kcal_per_mol": 112.1}

## NC(CF)CCO

{"bond": "C-C", "radicals_formed": "N[CH]CF + [CH2]CO", "enthalpy_of_homolysis_kcal_per_mol": 84.4}
{"bond": "C-C", "radicals_formed": "N[CH]CCO + [CH2]F", "enthalpy_of_homolysis_kcal_per_mol": 87.3}
{"bond": "C-N", "radicals_formed": "[NH2] (amino radical) + OCC[CH]CF", "enthalpy_of_homolysis_kcal_per_mol": 88.0}
{"bond": "C-C", "radicals_formed": "[CH2]C(N)CF + [CH2]O", "enthalpy_of_homolysis_kcal_per_mol": 89.2}
{"bond": "C-H", "radicals_formed": "N[C](CF)CCO + [H] (hydrogen atom)", "enthalpy_of_homolysis_kcal_per_mol": 92.1}
{"bond": "C-H", "radicals_formed": "NC(CF)C[CH]O + [H] (hydrogen atom)", "enthalpy_of_homolysis_kcal_per_mol": 92.8}
{"bond": "C-O", "radicals_formed": "[CH2]CC(N)CF + [OH] (hydroxyl radical)", "enthalpy_of_homolysis_kcal_per_mol": 96.4}
{"bond": "C-H", "radicals_formed": "NC([CH]F)CCO + [H] (hydrogen atom)", "enthalpy_of_homolysis_kcal_per_mol": 100.3}
{"bond": "C-H", "radicals_formed": "NC([CH]CO)CF + [H] (hydrogen atom)", "enthalpy_of_homolysis_kcal_per_mol": 101.3}
{"bond": "N-H", "radicals_formed": "[NH]C(CF)CCO + [H] (hydrogen atom)", "enthalpy_of_homolysis_kcal_per_mol": 101.7}
{"bond": "O-H", "radicals_formed": "NC(CF)CC[O] + [H] (hydrogen atom)", "enthalpy_of_homolysis_kcal_per_mol": 107.5}
{"bond": "C-F", "radicals_formed": "[CH2]C(N)CCO + [F] (fluorine atom)", "enthalpy_of_homolysis_kcal_per_mol": 113.8}

## CS(=O)(=O)C(N)C(=O)OCc1ccccc1

{"bond": "C-S", "radicals_formed": "C[S](=O)=O + N[CH]C(=O)OCc1ccccc1", "enthalpy_of_homolysis_kcal_per_mol": 52.1}
{"bond": "C-O", "radicals_formed": "CS(=O)(=O)C(N)C([O])=O + [CH2]c1ccccc1 (benzyl radical)", "enthalpy_of_homolysis_kcal_per_mol": 80.5}
{"bond": "C-C", "radicals_formed": "CS(=O)(=O)[CH]N + O=[C]OCc1ccccc1", "enthalpy_of_homolysis_kcal_per_mol": 81.6}
{"bond": "C-H", "radicals_formed": "CS(=O)(=O)[C](N)C(=O)OCc1ccccc1 + [H] (hydrogen atom)", "enthalpy_of_homolysis_kcal_per_mol": 82.5}
{"bond": "C-H", "radicals_formed": "CS(=O)(=O)C(N)C(=O)O[CH]c1ccccc1 + [H] (hydrogen atom)", "enthalpy_of_homolysis_kcal_per_mol": 88.0}
{"bond": "C-N", "radicals_formed": "CS(=O)(=O)[CH]C(=O)OCc1ccccc1 + [NH2] (amino radical)", "enthalpy_of_homolysis_kcal_per_mol": 88.3}
{"bond": "C-O", "radicals_formed": "CS(=O)(=O)C(N)[C]=O + [O]Cc1ccccc1", "enthalpy_of_homolysis_kcal_per_mol": 102.8}
{"bond": "C-C", "radicals_formed": "[CH2]OC(=O)C(N)S(C)(=O)=O + [c]1ccccc1 (phenyl radical)", "enthalpy_of_homolysis_kcal_per_mol": 103.6}
{"bond": "N-H", "radicals_formed": "CS(=O)(=O)C([NH])C(=O)OCc1ccccc1 + [H] (hydrogen atom)", "enthalpy_of_homolysis_kcal_per_mol": 104.6}
{"bond": "C-H", "radicals_formed": "[CH2]S(=O)(=O)C(N)C(=O)OCc1ccccc1 + [H] (hydrogen atom)", "enthalpy_of_homolysis_kcal_per_mol": 104.6}
{"bond": "C-H", "radicals_formed": "CS(=O)(=O)C(N)C(=O)OCc1cc[c]cc1 + [H] (hydrogen atom)", "enthalpy_of_homolysis_kcal_per_mol": 112.9}
{"bond": "C-H", "radicals_formed": "CS(=O)(=O)C(N)C(=O)OCc1c[c]ccc1 + [H] (hydrogen atom)", "enthalpy_of_homolysis_kcal_per_mol": 112.9}
{"bond": "C-H", "radicals_formed": "CS(=O)(=O)C(N)C(=O)OCc1[c]cccc1 + [H] (hydrogen atom)", "enthalpy_of_homolysis_kcal_per_mol": 113.2}

## O=CN1CCCCC1Br

{"bond": "C-Br", "radicals_formed": "O=CN1[CH]CCCC1 + [Br] (bromine atom)", "enthalpy_of_homolysis_kcal_per_mol": 69.9}
{"bond": "C-H", "radicals_formed": "O=[C]N1CCCCC1Br + [H] (hydrogen atom)", "enthalpy_of_homolysis_kcal_per_mol": 94.9}
{"bond": "C-N", "radicals_formed": "[CH]=O (formyl radical) + BrC1CCCC[N]1", "enthalpy_of_homolysis_kcal_per_mol": 95.0}
{"bond": "C-H", "radicals_formed": "O=CN1[CH]CCCC1Br + [H] (hydrogen atom)", "enthalpy_of_homolysis_kcal_per_mol": 95.2}
{"bond": "C-H", "radicals_formed": "O=CN1CCCC[C]1Br + [H] (hydrogen atom)", "enthalpy_of_homolysis_kcal_per_mol": 97.9}
{"bond": "C-H", "radicals_formed": "O=CN1CC[CH]CC1Br + [H] (hydrogen atom)", "enthalpy_of_homolysis_kcal_per_mol": 100.2}
{"bond": "C-H", "radicals_formed": "O=CN1C[CH]CCC1Br + [H] (hydrogen atom)", "enthalpy_of_homolysis_kcal_per_mol": 100.2}

## O=C(O)c1cccc2cc(Cl)[nH]c12

{"bond": "N-H", "radicals_formed": "O=C(O)c1cccc2c1[N]C(Cl)=C2 + [H] (hydrogen atom)", "enthalpy_of_homolysis_kcal_per_mol": 98.4}
{"bond": "C-Cl", "radicals_formed": "O=C(O)c1cccc2c[c][nH]c12 + [Cl] (chlorine atom)", "enthalpy_of_homolysis_kcal_per_mol": 101.4}
{"bond": "C-O", "radicals_formed": "O=[C]c1cccc2cc(Cl)[nH]c12 + [OH] (hydroxyl radical)", "enthalpy_of_homolysis_kcal_per_mol": 110.5}
{"bond": "O-H", "radicals_formed": "[O]C(=O)c1cccc2cc(Cl)[nH]c12 + [H] (hydrogen atom)", "enthalpy_of_homolysis_kcal_per_mol": 111.6}
{"bond": "C-C", "radicals_formed": "O=[C]O + Clc1cc2ccc[c]c2[nH]1", "enthalpy_of_homolysis_kcal_per_mol": 112.5}
{"bond": "C-H", "radicals_formed": "O=C(O)c1cc[c]c2cc(Cl)[nH]c12 + [H] (hydrogen atom)", "enthalpy_of_homolysis_kcal_per_mol": 113.2}
{"bond": "C-H", "radicals_formed": "O=C(O)c1c[c]cc2cc(Cl)[nH]c12 + [H] (hydrogen atom)", "enthalpy_of_homolysis_kcal_per_mol": 113.5}
{"bond": "C-H", "radicals_formed": "O=C(O)c1[c]ccc2cc(Cl)[nH]c12 + [H] (hydrogen atom)", "enthalpy_of_homolysis_kcal_per_mol": 114.3}
{"bond": "C-H", "radicals_formed": "O=C(O)c1cccc2[c]c(Cl)[nH]c12 + [H] (hydrogen atom)", "enthalpy_of_homolysis_kcal_per_mol": 121.4}

## Cc1ccnc(C=O)c1

{"bond": "C-H", "radicals_formed": "[CH2]c1ccnc(C=O)c1 + [H] (hydrogen atom)", "enthalpy_of_homolysis_kcal_per_mol": 91.0}
{"bond": "C-H", "radicals_formed": "Cc1ccnc([C]=O)c1 + [H] (hydrogen atom)", "enthalpy_of_homolysis_kcal_per_mol": 93.4}
{"bond": "C-C", "radicals_formed": "Cc1c[c]ncc1 + [CH]=O (formyl radical)", "enthalpy_of_homolysis_kcal_per_mol": 94.2}
{"bond": "C-C", "radicals_formed": "[CH3] (methyl radical) + O=Cc1c[c]ccn1", "enthalpy_of_homolysis_kcal_per_mol": 104.0}
{"bond": "C-H", "radicals_formed": "Cc1c[c]nc(C=O)c1 + [H] (hydrogen atom)", "enthalpy_of_homolysis_kcal_per_mol": 108.0}
{"bond": "C-H", "radicals_formed": "Cc1[c]cnc(C=O)c1 + [H] (hydrogen atom)", "enthalpy_of_homolysis_kcal_per_mol": 113.5}
{"bond": "C-H", "radicals_formed": "Cc1[c]c(C=O)ncc1 + [H] (hydrogen atom)", "enthalpy_of_homolysis_kcal_per_mol": 115.0}

## CC(=O)OC1CCC(C#N)C(Cl)C1

{"bond": "C-Cl", "radicals_formed": "CC(=O)OC1C[CH]C(C#N)CC1 + [Cl] (chlorine atom)", "enthalpy_of_homolysis_kcal_per_mol": 84.6}
{"bond": "C-O", "radicals_formed": "CC([O])=O + N#CC1CC[CH]CC1Cl", "enthalpy_of_homolysis_kcal_per_mol": 90.0}
{"bond": "C-H", "radicals_formed": "CC(=O)OC1CC[C](C#N)C(Cl)C1 + [H] (hydrogen atom)", "enthalpy_of_homolysis_kcal_per_mol": 91.2}
{"bond": "C-C", "radicals_formed": "[CH3] (methyl radical) + N#CC1CCC(O[C]=O)CC1Cl", "enthalpy_of_homolysis_kcal_per_mol": 94.2}
{"bond": "C-H", "radicals_formed": "CC(=O)OC1CCC(C#N)[C](Cl)C1 + [H] (hydrogen atom)", "enthalpy_of_homolysis_kcal_per_mol": 97.4}
{"bond": "C-H", "radicals_formed": "[CH2]C(=O)OC1CCC(C#N)C(Cl)C1 + [H] (hydrogen atom)", "enthalpy_of_homolysis_kcal_per_mol": 98.5}
{"bond": "C-H", "radicals_formed": "CC(=O)O[C]1CCC(C#N)C(Cl)C1 + [H] (hydrogen atom)", "enthalpy_of_homolysis_kcal_per_mol": 99.6}
{"bond": "C-H", "radicals_formed": "CC(=O)OC1[CH]C(Cl)C(C#N)CC1 + [H] (hydrogen atom)", "enthalpy_of_homolysis_kcal_per_mol": 99.9}
{"bond": "C-H", "radicals_formed": "CC(=O)OC1[CH]CC(C#N)C(Cl)C1 + [H] (hydrogen atom)", "enthalpy_of_homolysis_kcal_per_mol": 100.6}
{"bond": "C-H", "radicals_formed": "CC(=O)OC1C[CH]C(C#N)C(Cl)C1 + [H] (hydrogen atom)", "enthalpy_of_homolysis_kcal_per_mol": 100.7}
{"bond": "C-O", "radicals_formed": "C[C]=O (acetyl radical) + N#CC1CCC([O])CC1Cl", "enthalpy_of_homolysis_kcal_per_mol": 100.9}
{"bond": "C-C", "radicals_formed": "CC(=O)OC1CC[CH]C(Cl)C1 + [C]#N", "enthalpy_of_homolysis_kcal_per_mol": 119.5}

## CC(N)C[Si](C)(C)C

{"bond": "C-C", "radicals_formed": "C[CH]N + [CH2][Si](C)(C)C", "enthalpy_of_homolysis_kcal_per_mol": 80.1}
{"bond": "C-C", "radicals_formed": "[CH3] (methyl radical) + C[Si](C)(C)C[CH]N", "enthalpy_of_homolysis_kcal_per_mol": 82.1}
{"bond": "C-N", "radicals_formed": "C[CH]C[Si](C)(C)C + [NH2] (amino radical)", "enthalpy_of_homolysis_kcal_per_mol": 84.2}
{"bond": "C-H", "radicals_formed": "C[C](N)C[Si](C)(C)C + [H] (hydrogen atom)", "enthalpy_of_homolysis_kcal_per_mol": 90.6}
{"bond": "C-Si", "radicals_formed": "[CH2]C(C)N + C[Si](C)C", "enthalpy_of_homolysis_kcal_per_mol": 90.8}
{"bond": "C-Si", "radicals_formed": "CC(N)C[Si](C)C + [CH3] (methyl radical)", "enthalpy_of_homolysis_kcal_per_mol": 92.6}
{"bond": "C-H", "radicals_formed": "CC(N)[CH][Si](C)(C)C + [H] (hydrogen atom)", "enthalpy_of_homolysis_kcal_per_mol": 97.9}
{"bond": "N-H", "radicals_formed": "CC([NH])C[Si](C)(C)C + [H] (hydrogen atom)", "enthalpy_of_homolysis_kcal_per_mol": 100.7}
{"bond": "C-H", "radicals_formed": "[CH2][Si](C)(C)CC(C)N + [H] (hydrogen atom)", "enthalpy_of_homolysis_kcal_per_mol": 101.2}
{"bond": "C-H", "radicals_formed": "[CH2]C(N)C[Si](C)(C)C + [H] (hydrogen atom)", "enthalpy_of_homolysis_kcal_per_mol": 101.9}